Isomers, calculated (isolated molecules, 298.15 K)

C12H14FN3O2S (±0.8 kcal/mol)

isomer: relative enthalpy (kcal/mol)
- CC(C)(C)c1ncc2cnc(S(C)(=O)=O)c(F)c2n1: 0.0
- CNc1ccccc1N(C)S(=O)(=O)c1cc[nH]c1F: 11.3

C9H9NO2 (±0.2 kcal/mol)

- COC(=O)/C=C/c1ccncc1: 0.0
- COC(=O)/C=C\c1ccncc1: 5.0